Heats of reaction (computed, isolated molecules, 298.15 K, ±0.03 eV)

reaction: type; ΔH (eV); ΔG (eV)
- CC(=O)CC#CCC1CC1 + hydrogen, [H][H] → CC(=O)CC=CCC1CC1: hydrogenation of the C#C bond to C=C; -1.697; -1.310
- CC(=O)CC#CCC1CC1 + chlorine, ClCl → CC(=O)C(Cl)C#CCC1CC1 + hydrogen chloride, Cl: chlorination of a saturated carbon; -1.099; -1.080
- O=C(C=CCCl)Cc1ccccc1 + hydrogen bromide, Br → O=C(Cc1ccccc1)CC(Br)CCl: addition of hydrogen bromide to the C=C bond; -0.757; -0.249
- O=C(C=CCCl)Cc1ccccc1 + hydrogen, [H][H] → OC(C=CCCl)Cc1ccccc1: hydrogenation of the C=O bond; -0.622; -0.246